Calculated conformers (gas phase, atoms numbered as in the SMILES, hydrogens last, machine-learned potential, ±0.4 kJ/mol):

O=C(N[C@]1([N+](=O)[O-])C[C@H]([N+](=O)[O-])[C@@H]1Cl)[C@@H]1C[C@@H]1O:

{"conformer": "1", "shape": "O1-C2-N3-C4 -14°; C2-N3-C4-N5 -60°; N3-C4-N5-O6 -24°; C8-C9-N10-O11 3°; O1-C2-C15-C16 -151°; hydrogen bond N3-H···O18 2.05 Å", "delta_e_kj_per_mol": 0.0}
{"conformer": "2", "shape": "O1-C2-N3-C4 7°; C2-N3-C4-N5 73°; N3-C4-N5-O6 -175°; C8-C9-N10-O11 167°; O1-C2-C15-C16 -109°; hydrogen bond N3-H···O18 1.91 Å", "delta_e_kj_per_mol": 3.8}
{"conformer": "3", "shape": "O1-C2-N3-C4 -1°; C2-N3-C4-N5 -64°; N3-C4-N5-O6 160°; C8-C9-N10-O11 -177°; O1-C2-C15-C16 -120°; hydrogen bond N3-H···O18 1.94 Å", "delta_e_kj_per_mol": 4.7}
{"conformer": "4", "shape": "O1-C2-N3-C4 8°; C2-N3-C4-N5 73°; N3-C4-N5-O6 11°; C8-C9-N10-O11 1°; O1-C2-C15-C16 -110°; hydrogen bond N3-H···O18 1.91 Å", "delta_e_kj_per_mol": 6.9}
{"conformer": "5", "shape": "O1-C2-N3-C4 -4°; C2-N3-C4-N5 -54°; N3-C4-N5-O6 151°; C8-C9-N10-O11 -18°; O1-C2-C15-C16 -142°; hydrogen bond N3-H···O18 2.02 Å", "delta_e_kj_per_mol": 8.7}

O=C(N[C@]1([N+](=O)[O-])CCCSC1)c1cnno1:

{"conformer": "1", "shape": "O1-C2-N3-C4 -5°; C2-N3-C4-N5 -62°; N3-C4-N5-O6 156°; O1-C2-C13-C14 1°; N3 on C4 axial; N5 on C4 equatorial", "delta_e_kj_per_mol": 0.0}
{"conformer": "2", "shape": "O1-C2-N3-C4 8°; C2-N3-C4-N5 57°; N3-C4-N5-O6 -129°; O1-C2-C13-C14 1°; N3 on C4 equatorial; N5 on C4 axial", "delta_e_kj_per_mol": 9.5}
{"conformer": "3", "shape": "O1-C2-N3-C4 1°; C2-N3-C4-N5 57°; N3-C4-N5-O6 36°; O1-C2-C13-C14 -171°; N3 on C4 axial; N5 on C4 equatorial", "delta_e_kj_per_mol": 13.7}
{"conformer": "4", "shape": "O1-C2-N3-C4 -7°; C2-N3-C4-N5 -67°; N3-C4-N5-O6 -70°; O1-C2-C13-C14 -1°; N3 on C4 equatorial; N5 on C4 axial", "delta_e_kj_per_mol": 14.5}
{"conformer": "5", "shape": "O1-C2-N3-C4 -4°; C2-N3-C4-N5 -63°; N3-C4-N5-O6 -25°; O1-C2-C13-C14 -153°; N3 on C4 axial; N5 on C4 equatorial", "delta_e_kj_per_mol": 17.2}

O=C(N[C@]1([N+](=O)[O-])CCNCNC1)[C@H]1CCCc2nn[nH]c21:

{"conformer": "1", "shape": "O1-C2-N3-C4 10°; C2-N3-C4-N5 60°; N3-C4-N5-O6 34°; O1-C2-C14-C15 -160°", "delta_e_kj_per_mol": 0.0}
{"conformer": "2", "shape": "O1-C2-N3-C4 1°; C2-N3-C4-N5 -174°; N3-C4-N5-O6 -10°; O1-C2-C14-C15 -166°; hydrogen bond N12-H···O1 2.21 Å; hydrogen bond N21-H···O1 2.28 Å", "delta_e_kj_per_mol": 4.2}
{"conformer": "3", "shape": "O1-C2-N3-C4 9°; C2-N3-C4-N5 56°; N3-C4-N5-O6 48°; O1-C2-C14-C15 -162°; hydrogen bond N21-H···O1 2.27 Å", "delta_e_kj_per_mol": 5.6}
{"conformer": "4", "shape": "O1-C2-N3-C4 -9°; C2-N3-C4-N5 -57°; N3-C4-N5-O6 -30°; O1-C2-C14-C15 -165°; hydrogen bond N10-H···O7 2.26 Å", "delta_e_kj_per_mol": 7.0}
{"conformer": "5", "shape": "O1-C2-N3-C4 -15°; C2-N3-C4-N5 -56°; N3-C4-N5-O6 -25°; O1-C2-C14-C15 -54°; hydrogen bond N21-H···O6 2.14 Å", "delta_e_kj_per_mol": 12.3}

O=C(N[C@]1([N+](=O)[O-])CCNCNC1)[C@@H]1CCCc2nn[nH]c21:

{"conformer": "1", "shape": "O1-C2-N3-C4 5°; C2-N3-C4-N5 -72°; N3-C4-N5-O6 170°; O1-C2-C14-C15 27°; hydrogen bond N21-H···N10 1.95 Å", "delta_e_kj_per_mol": 0.0}
{"conformer": "2", "shape": "O1-C2-N3-C4 -16°; C2-N3-C4-N5 -55°; N3-C4-N5-O6 161°; O1-C2-C14-C15 -100°; hydrogen bond N21-H···O7 2.20 Å", "delta_e_kj_per_mol": 0.3}
{"conformer": "3", "shape": "O1-C2-N3-C4 -3°; C2-N3-C4-N5 177°; N3-C4-N5-O6 16°; O1-C2-C14-C15 165°; hydrogen bond N21-H···O1 2.27 Å", "delta_e_kj_per_mol": 1.4}
{"conformer": "4", "shape": "O1-C2-N3-C4 10°; C2-N3-C4-N5 -67°; N3-C4-N5-O6 -23°; O1-C2-C14-C15 27°; hydrogen bond N21-H···N12 2.15 Å", "delta_e_kj_per_mol": 3.9}
{"conformer": "5", "shape": "O1-C2-N3-C4 9°; C2-N3-C4-N5 -59°; N3-C4-N5-O6 -38°; O1-C2-C14-C15 33°; hydrogen bond N21-H···N12 1.95 Å", "delta_e_kj_per_mol": 4.0}

O=C(N[C@]12C[C@]1(B(O)O)CCCCCN2)c1cn[nH]c1:

{"conformer": "1", "shape": "O1-C2-N3-C4 0°; C2-N3-C4-C5 -88°; C5-C6-B7-O8 48°; C6-B7-O8-H24 12°; C6-B7-O9-H25 176°; hydrogen bond O8-H···N15 1.92 Å; hydrogen bond N15-H···O1 2.29 Å", "delta_e_kj_per_mol": 0.0}
{"conformer": "2", "shape": "O1-C2-N3-C4 3°; C2-N3-C4-C5 -87°; C5-C6-B7-O8 -127°; C6-B7-O8-H24 -1°; C6-B7-O9-H25 11°; hydrogen bond O9-H···N15 1.91 Å", "delta_e_kj_per_mol": 14.6}
{"conformer": "3", "shape": "O1-C2-N3-C4 6°; C2-N3-C4-C5 -86°; C5-C6-B7-O8 -159°; C6-B7-O8-H24 173°; C6-B7-O9-H25 180°", "delta_e_kj_per_mol": 35.4}
{"conformer": "4", "shape": "O1-C2-N3-C4 5°; C2-N3-C4-C5 -87°; C5-C6-B7-O8 -148°; C6-B7-O8-H24 174°; C6-B7-O9-H25 -177°", "delta_e_kj_per_mol": 43.0}

O=C(N[C@]12C[C@@]1(B(O)O)CCCCCN2)c1cn[nH]c1:

{"conformer": "1", "shape": "O1-C2-N3-C4 -8°; C2-N3-C4-C5 -84°; C5-C6-B7-O8 -59°; C6-B7-O8-H24 178°; C6-B7-O9-H25 1°; hydrogen bond N3-H···O8 1.98 Å", "delta_e_kj_per_mol": 0.0}
{"conformer": "2", "shape": "O1-C2-N3-C4 -9°; C2-N3-C4-C5 -82°; C5-C6-B7-O8 -59°; C6-B7-O8-H24 177°; C6-B7-O9-H25 1°; hydrogen bond N3-H···O8 1.98 Å", "delta_e_kj_per_mol": 4.6}
{"conformer": "3", "shape": "O1-C2-N3-C4 13°; C2-N3-C4-C5 -85°; C5-C6-B7-O8 -45°; C6-B7-O8-H24 -4°; C6-B7-O9-H25 1°", "delta_e_kj_per_mol": 10.9}
{"conformer": "4", "shape": "O1-C2-N3-C4 -6°; C2-N3-C4-C5 -82°; C5-C6-B7-O8 -61°; C6-B7-O8-H24 175°; C6-B7-O9-H25 -179°; hydrogen bond N3-H···O8 2.00 Å", "delta_e_kj_per_mol": 21.1}
{"conformer": "5", "shape": "O1-C2-N3-C4 1°; C2-N3-C4-C5 114°; C5-C6-B7-O8 -17°; C6-B7-O8-H24 -176°; C6-B7-O9-H25 -180°", "delta_e_kj_per_mol": 28.8}